# Enthalpies of homolysis, computed (isolated molecules, 298.15 K, machine-learned potential, ±0.5 kcal/mol)

## CC(C)c1c[nH]c2ccccc12

bond: radicals formed; enthalpy of homolysis (kcal/mol)
- C-H: CC(C)c1[c][nH]c2ccccc12 + hydrogen atom ([H]); 119.1
- C-H: CC(C)c1c[nH]c2[c]cccc12 + hydrogen atom ([H]); 113.2
- C-H: CC(C)c1c[nH]c2cc[c]cc12 + hydrogen atom ([H]); 112.9
- C-H: CC(C)c1c[nH]c2c[c]ccc12 + hydrogen atom ([H]); 112.3
- C-H: CC(C)c1c[nH]c2ccc[c]c12 + hydrogen atom ([H]); 112.0
- C-C: isopropyl radical (C[CH]C) + [c]1c[nH]c2ccccc12; 107.6
- C-H: [CH2]C(C)c1c[nH]c2ccccc12 + hydrogen atom ([H]); 101.4
- N-H: CC(C)C1=C[N]c2ccccc21 + hydrogen atom ([H]); 89.8
- C-H: C[C](C)c1c[nH]c2ccccc12 + hydrogen atom ([H]); 86.7
- C-C: methyl radical ([CH3]) + C[CH]c1c[nH]c2ccccc12; 75.8

## CC(=O)OC1CC(CN)OC1=O

- N-H: CC(=O)OC1CC(C[NH])OC1=O + hydrogen atom ([H]); 101.0
- C-O: acetyl radical (C[C]=O) + NCC1CC([O])C(=O)O1; 99.8
- C-H: CC(=O)OC1[CH]C(CN)OC1=O + hydrogen atom ([H]); 99.6
- C-H: [CH2]C(=O)OC1CC(CN)OC1=O + hydrogen atom ([H]); 98.7
- C-H: CC(=O)OC1C[C](CN)OC1=O + hydrogen atom ([H]); 97.3
- C-C: methyl radical ([CH3]) + NCC1CC(O[C]=O)C(=O)O1; 95.1
- C-H: CC(=O)O[C]1CC(CN)OC1=O + hydrogen atom ([H]); 93.7
- C-H: CC(=O)OC1CC([CH]N)OC1=O + hydrogen atom ([H]); 92.5
- C-N: [CH2]C1CC(OC(C)=O)C(=O)O1 + amino radical ([NH2]); 88.3
- C-C: CC(=O)OC1C[CH]OC1=O + [CH2]N; 84.3
- C-O: CC([O])=O + NCC1C[CH]C(=O)O1; 80.9

## CC(Br)CCS(C)=O

- C-H: [CH2]S(=O)CCC(C)Br + hydrogen atom ([H]); 101.4
- C-H: [CH2]C(Br)CCS(C)=O + hydrogen atom ([H]); 100.4
- C-H: CC(Br)C[CH]S(C)=O + hydrogen atom ([H]); 98.6
- C-H: C[C](Br)CCS(C)=O + hydrogen atom ([H]); 97.4
- C-H: CC(Br)[CH]CS(C)=O + hydrogen atom ([H]); 95.6
- C-C: methyl radical ([CH3]) + CS(=O)CC[CH]Br; 90.2
- C-C: [CH2]C(C)Br + [CH2]S(C)=O; 88.6
- C-C: C[CH]Br + [CH2]CS(C)=O; 88.5
- C-Br: C[CH]CCS(C)=O + bromine atom ([Br]); 72.1
- C-S: [CH2]CC(C)Br + C[S]=O; 55.2
- C-S: CC(Br)CC[S]=O + methyl radical ([CH3]); 54.6